Proton affinities, computed (gas phase, 298.15 K, ±2 kJ/mol):

**CCN1CCN(C(C)=O)CC1**

{"ion_formed": "CC[NH+]1CCN(C(C)=O)CC1", "atom": "N", "proton_affinity_kj_per_mol": 949.3}
{"ion_formed": "CCN1CCN(C(C)=[OH+])CC1", "atom": "O", "proton_affinity_kj_per_mol": 925.4}

**CCN1CCN(C(F)(F)F)CC1**

{"ion_formed": "CC[NH+]1CCN(C(F)(F)F)CC1", "atom": "N", "proton_affinity_kj_per_mol": 939.5}
{"ion_formed": "CCN1CC[NH+](C(F)(F)F)CC1", "atom": "N", "proton_affinity_kj_per_mol": 868.0}